**Calculated geometry and vibrations (isolated molecules, Å, at the energy minimum)**

COC(=O)[C@@H](N[C@@]1(OC)CCSCS1)S(=O)(=O)Nc1cnnnc1, C11H17N5O5S3

Frequencies (harmonic, cm-1): 14, 22, 32, 34, 41, 67, 76, 100, 116, 138, 145, 150, 157, 167, 176, 189, 204, 209, 256, 258, 264, 278, 307, 318, 330, 341, 347, 381, 389, 410, 423, 440, 488, 502, 547, 554, 588, 618, 655, 660, 666, 684, 696, 707, 737, 775, 778, 789, 811, 830, 851, 870, 902, 919, 928, 942, 959, 970, 997, 1019, 1047, 1070, 1073, 1089, 1113, 1155, 1170, 1180, 1185, 1197, 1198, 1206, 1216, 1225, 1226, 1230, 1236, 1258, 1270, 1289, 1334, 1348, 1352, 1390, 1403, 1430, 1433, 1463, 1465, 1468, 1477, 1480, 1496, 1505, 1508, 1510, 1522, 1589, 1604, 1818, 3034, 3056, 3060, 3066, 3069, 3074, 3106, 3112, 3120, 3138, 3156, 3166, 3172, 3188, 3232, 3498, 3554
Zero-point energy: 193.4 kcal/mol
Entropy at 298.15 K (vibrations below 60 cm^-1 counted as 60): 690.2 J/(mol K)
Rotational constants (GHz): 0.236, 0.172, 0.137

41
COC(=O)[C@@H](N[C@@]1(OC)CCSCS1)S(=O)(=O)Nc1cnnnc1
H -2.379 -1.813 4.186
H 2.665 4.047 -0.788
H 1.636 -2.616 -1.226
S 1.477 -1.068 1.415
N 0.762 -2.563 1.401
C 2.324 3.025 -0.922
S -1.528 2.193 -0.583
C -2.000 -0.814 4.008
C 0.124 -3.065 0.258
H -1.228 3.648 -2.454
C -1.118 -3.677 0.349
N 0.010 -3.557 -2.061
H 0.077 -0.093 -1.581
C -1.796 2.736 -2.285
O -0.807 1.296 2.988
H 0.457 2.062 1.375
O 1.942 -0.879 2.746
H 0.849 2.301 -3.308
H 0.749 0.631 -3.865
C 0.359 1.342 -3.139
H 2.749 2.388 -0.148
H -0.536 -0.375 0.362
O -1.251 -0.899 2.779
C 0.668 -3.045 -1.019
O 2.344 -1.007 0.290
C -0.697 0.258 2.400
S -1.395 1.507 -3.530
H -1.346 -0.495 4.815
H 0.242 -2.703 2.258
C 0.100 0.101 1.112
H -1.641 -3.765 1.293
H -2.814 -0.106 3.894
N -1.737 -4.193 -0.709
C 0.631 0.833 -1.730
C 0.268 1.839 -0.638
N 0.642 1.347 0.679
H 2.641 2.668 -1.903
N -1.175 -4.119 -1.904
H -2.858 2.955 -2.373
O 0.901 3.077 -0.822
H 1.691 0.596 -1.620

CN(CS(C)(=O)=O)[C@@]1(NO)CCCCc2ccccc21, C14H22N2O3S

Frequencies (harmonic, cm-1): 39, 48, 65, 84, 110, 125, 146, 171, 193, 201, 207, 226, 241, 254, 269, 295, 301, 322, 335, 345, 349, 368, 385, 428, 441, 448, 457, 485, 508, 523, 569, 572, 605, 654, 698, 712, 767, 773, 781, 803, 809, 863, 871, 895, 922, 927, 943, 963, 970, 977, 984, 1005, 1015, 1027, 1049, 1067, 1075, 1102, 1120, 1138, 1148, 1161, 1161, 1176, 1184, 1196, 1222, 1234, 1240, 1280, 1295, 1314, 1316, 1331, 1337, 1350, 1354, 1369, 1372, 1384, 1388, 1405, 1415, 1448, 1457, 1460, 1467, 1477, 1481, 1486, 1492, 1496, 1502, 1515, 1525, 1527, 1623, 1647, 2997, 3021, 3026, 3027, 3032, 3039, 3064, 3074, 3085, 3091, 3102, 3119, 3134, 3163, 3170, 3188, 3188, 3194, 3203, 3216, 3452, 3827
Zero-point energy: 224.0 kcal/mol
Entropy at 298.15 K (vibrations below 60 cm^-1 counted as 60): 585.4 J/(mol K)
Rotational constants (GHz): 0.378, 0.303, 0.252

42
CN(CS(C)(=O)=O)[C@@]1(NO)CCCCc2ccccc21
H 0.347 2.979 -2.293
O -3.708 -1.942 -1.134
C -0.065 2.677 -1.339
H 1.549 1.194 -2.507
H 3.798 -0.534 0.652
H 0.147 -3.303 -0.270
C 1.430 0.714 -1.536
S -2.291 -1.811 -1.325
O -1.545 -2.894 -1.903
H -0.720 -1.769 3.509
H -0.934 -0.243 -2.446
N -0.183 -1.349 0.347
C -1.116 1.889 1.071
H 2.604 -1.407 -0.279
H -0.065 -3.152 1.485
H -2.319 3.659 0.977
C 1.830 -0.262 1.385
H -2.439 0.496 -1.809
O 0.103 -1.361 3.235
C -1.560 3.070 0.483
H 2.015 -1.042 2.122
C -0.138 1.085 0.474
H 2.068 0.686 1.876
C 0.392 1.488 -0.767
H -2.056 -2.185 0.933
C -2.001 -0.369 -2.300
C 2.782 0.635 -0.831
N -0.355 -0.225 2.488
C 0.304 -0.224 1.152
H 0.021 0.565 3.006
H -2.082 -0.460 0.560
H 1.440 -2.642 0.730
C 0.367 -2.684 0.596
C -1.029 3.472 -0.731
H 3.025 1.603 -0.386
H -1.361 4.384 -1.206
C 2.797 -0.458 0.222
H 1.080 -0.307 -1.714
C -1.623 -1.408 0.290
H 3.556 0.419 -1.569
H -1.567 1.578 2.000
H -2.498 -0.564 -3.248

C[Si](C)(C)[C@@H]1[C@@H](Cc2ccccc2)[C@@H]1B(O)O/C=N\O, C14H22BNO3Si

Frequencies (harmonic, cm-1): 16, 22, 30, 34, 46, 54, 71, 86, 103, 124, 140, 150, 168, 177, 188, 191, 205, 218, 227, 252, 270, 302, 323, 347, 389, 402, 411, 424, 500, 545, 564, 575, 578, 610, 629, 661, 670, 681, 700, 704, 709, 714, 758, 770, 781, 809, 823, 857, 863, 866, 871, 886, 894, 922, 928, 943, 955, 986, 1004, 1007, 1019, 1030, 1048, 1050, 1078, 1110, 1126, 1158, 1172, 1184, 1198, 1232, 1242, 1266, 1284, 1288, 1292, 1298, 1326, 1334, 1340, 1362, 1388, 1400, 1407, 1457, 1460, 1464, 1469, 1474, 1478, 1484, 1487, 1488, 1532, 1632, 1653, 1730, 3020, 3022, 3025, 3029, 3076, 3096, 3098, 3102, 3104, 3107, 3115, 3118, 3129, 3142, 3168, 3168, 3185, 3193, 3207, 3234, 3845, 3893
Zero-point energy: 215.4 kcal/mol
Entropy at 298.15 K (vibrations below 60 cm^-1 counted as 60): 668.5 J/(mol K)
Rotational constants (GHz): 0.451, 0.183, 0.174

42
C[Si](C)(C)[C@@H]1[C@@H](Cc2ccccc2)[C@@H]1B(O)O/C=N\O
H 1.257 0.664 2.987
C 0.927 -1.695 1.037
H 0.982 0.456 -2.142
H -3.277 -1.486 -0.776
N 3.869 -1.149 -2.751
H -0.337 1.464 -1.525
C -0.390 -1.094 0.483
H -0.980 -2.402 -3.284
H -2.676 4.803 1.631
C -0.687 4.019 1.842
H -0.202 -0.317 3.094
H 0.776 -2.240 1.964
H -2.387 0.609 2.441
O 3.355 0.154 -2.719
C -0.102 0.561 -2.093
C 3.373 -1.870 -1.828
C 0.084 2.887 2.082
C -2.765 -0.642 -1.243
H -0.474 0.701 -3.110
C -0.515 1.647 2.298
C -2.075 3.925 1.815
C 0.631 -0.219 1.135
H 0.501 -2.671 -2.375
H -3.181 -0.512 -2.243
C -1.907 1.564 2.272
H -3.761 2.612 2.019
O 2.619 -3.452 0.234
H -1.025 -3.347 -1.797
C -2.683 2.693 2.033
H -2.998 0.253 -0.664
H 1.164 2.966 2.101
O 2.455 -1.429 -0.942
H -1.223 -1.329 1.141
C -0.567 -2.479 -2.276
C 0.327 0.411 2.474
H -0.206 4.973 1.677
H 2.261 -3.955 0.965
B 2.027 -2.231 0.099
H 1.207 0.408 0.463
H 3.710 -2.893 -1.758
H 3.810 0.561 -3.459
Si -0.915 -0.918 -1.307

C[Si](C)(C)[C@@H]1[C@@H](Cc2ccccc2)[C@H]1B(O)O/C=N\O, C14H22BNO3Si

Frequencies (harmonic, cm-1): 11, 16, 31, 48, 50, 54, 78, 99, 121, 138, 142, 148, 158, 166, 171, 175, 205, 222, 226, 253, 277, 299, 322, 363, 377, 412, 416, 440, 498, 512, 571, 593, 628, 629, 649, 674, 693, 697, 700, 712, 722, 747, 757, 774, 794, 802, 811, 836, 860, 862, 862, 891, 906, 923, 926, 932, 958, 989, 1001, 1006, 1018, 1033, 1050, 1058, 1073, 1111, 1128, 1171, 1183, 1198, 1212, 1227, 1233, 1258, 1278, 1286, 1288, 1294, 1324, 1339, 1354, 1365, 1372, 1411, 1426, 1458, 1458, 1460, 1462, 1470, 1471, 1478, 1486, 1494, 1532, 1631, 1653, 1711, 3025, 3026, 3027, 3036, 3102, 3107, 3108, 3109, 3110, 3110, 3111, 3115, 3133, 3145, 3166, 3174, 3185, 3192, 3204, 3211, 3718, 3843
Zero-point energy: 215.5 kcal/mol
Entropy at 298.15 K (vibrations below 60 cm^-1 counted as 60): 665.9 J/(mol K)
Rotational constants (GHz): 0.377, 0.210, 0.152

42
C[Si](C)(C)[C@@H]1[C@@H](Cc2ccccc2)[C@H]1B(O)O/C=N\O
C 3.397 1.537 2.159
H 3.701 2.565 2.306
H -3.562 -0.252 -2.985
H -1.722 -3.449 0.201
C -2.567 -2.815 -0.069
H -0.521 5.565 -0.398
C 3.235 -0.726 2.950
H 2.182 -1.425 -0.967
C -3.744 -0.851 -2.092
H -4.587 -1.513 -2.299
O 0.230 2.234 -1.035
H -0.831 -3.523 -2.757
H 1.740 0.254 -1.242
Si -2.219 -1.817 -1.612
H -2.527 -3.691 -3.211
H -3.427 -3.466 -0.233
C -0.792 0.169 0.022
O -0.611 2.338 1.226
B -0.368 1.656 0.031
H 2.339 -2.130 1.602
H 2.626 1.893 0.186
H -1.546 -2.411 -3.923
H 0.102 -1.805 0.337
H -1.518 -0.111 0.776
C 2.395 -0.161 0.748
N 0.014 4.622 1.119
O -0.599 4.640 -0.154
C -0.042 3.470 1.662
C 0.236 -0.912 -0.264
C -1.737 -2.967 -3.004
C 3.618 0.596 3.157
C 2.791 1.159 0.964
C 1.686 -0.560 -0.520
C 2.631 -1.098 1.756
H 4.090 0.886 4.085
H 0.232 3.199 -0.969
H -0.470 -0.057 -2.133
C -0.827 -0.632 -1.283
H 3.412 -1.466 3.718
H 0.396 3.403 2.648
H -4.041 -0.171 -1.292
H -2.798 -2.178 0.786

C=C[C@@H](CCl)O/C=C/N, C6H10ClNO

Frequencies (harmonic, cm-1): 43, 52, 72, 102, 117, 206, 273, 296, 298, 310, 366, 452, 483, 588, 714, 727, 800, 822, 851, 930, 955, 958, 1015, 1030, 1072, 1099, 1148, 1187, 1231, 1244, 1281, 1314, 1318, 1341, 1365, 1378, 1467, 1494, 1658, 1696, 1741, 3031, 3097, 3144, 3154, 3156, 3166, 3198, 3240, 3545, 3643
Zero-point energy: 97.0 kcal/mol
Entropy at 298.15 K (vibrations below 60 cm^-1 counted as 60): 434.9 J/(mol K)
Rotational constants (GHz): 2.622, 0.586, 0.512

19
C=C[C@@H](CCl)O/C=C/N
H -0.134 0.565 -1.527
C -2.271 1.171 0.621
H -0.774 -2.323 1.696
H -3.292 1.357 0.319
C 1.954 0.136 -1.578
C -0.326 -0.352 0.949
Cl -1.005 -0.870 3.530
H 2.742 -0.451 -1.127
C -0.252 -1.427 2.018
H -2.300 -0.877 0.144
H 0.167 0.556 1.310
C 0.706 0.004 -1.132
C -1.730 -0.041 0.535
H 3.049 0.648 -3.197
O 0.421 -0.906 -0.136
H -1.705 2.007 1.010
N 2.366 1.041 -2.568
H 1.600 1.427 -3.097
H 0.784 -1.664 2.232

C=C[C@@H](CCl)O/C=C\N, C6H10ClNO

Frequencies (harmonic, cm-1): 26, 54, 96, 123, 179, 215, 216, 321, 331, 366, 453, 542, 604, 636, 697, 715, 748, 787, 868, 904, 952, 963, 1013, 1021, 1059, 1087, 1108, 1168, 1209, 1238, 1275, 1314, 1318, 1356, 1380, 1427, 1445, 1472, 1647, 1691, 1738, 3017, 3096, 3151, 3162, 3164, 3195, 3220, 3251, 3547, 3662
Zero-point energy: 97.5 kcal/mol
Entropy at 298.15 K (vibrations below 60 cm^-1 counted as 60): 422.4 J/(mol K)
Rotational constants (GHz): 1.284, 1.224, 0.660

19
C=C[C@@H](CCl)O/C=C\N
Cl -2.881 0.433 0.626
H -2.265 1.319 -1.457
H 1.989 0.106 0.463
N -0.012 -1.431 2.738
C 0.336 0.921 -1.815
C 1.113 -0.332 0.919
C -0.424 0.673 -0.539
H 1.341 -0.920 -1.902
H 0.161 1.882 -2.287
H -0.128 -1.266 3.723
H 1.970 -0.709 2.784
C 1.080 -0.778 2.176
H 1.673 0.259 -3.294
H -0.309 1.531 0.132
C -1.893 0.493 -0.859
C 1.161 0.037 -2.369
H -0.867 -1.273 2.225
H -2.041 -0.444 -1.387
O -0.004 -0.502 0.124